# Calculated bond dissociation enthalpy by substituent (isolated molecules, 298.15 K, from a machine-learned potential, ±0.5 kcal/mol)

substituent: molecule; product; bond dissociation enthalpy (kcal/mol)
- methyl: CC(=O)C(=O)CC#N; C[C]=O + N#CC[C]=O; 74.9
- carboxymethyl: N#CCC(=O)C(=O)CC(=O)O; N#CC[C]=O + O=[C]CC(=O)O; 76.6
- H: N#CCC(=O)C=O; N#CC[C]=O + [CH]=O; 72.9
- allyl: C=CCC(=O)C(=O)CC#N; C=CC[C]=O + N#CC[C]=O; 74.6
- cyano: N#CCC(=O)C(=O)C#N; N#CC[C]=O + N#C[C]=O; 72.3
- oxiranyl: N#CCC(=O)C(=O)C1CO1; N#CC[C]=O + O=[C]C1CO1; 73.9